Computed vibrations of CS/N=C\C=C/c1ccc(C)cc1, C11H13NS (gas phase, harmonic)

Frequencies (harmonic, cm-1): 23, 29, 40, 65, 103, 113, 146, 172, 204, 269, 284, 341, 382, 416, 424, 480, 558, 581, 647, 679, 702, 727, 751, 767, 780, 836, 854, 856, 925, 971, 980, 991, 993, 997, 1010, 1039, 1064, 1094, 1135, 1203, 1214, 1246, 1256, 1324, 1344, 1351, 1359, 1418, 1432, 1447, 1465, 1489, 1497, 1500, 1550, 1595, 1612, 1660, 1662, 3040, 3053, 3107, 3130, 3140, 3148, 3148, 3157, 3166, 3170, 3174, 3186, 3199
Zero-point energy: 555.5 kJ/mol
Entropy at 298.15 K (vibrations below 60 cm^-1 counted as 60): 494.2 J/(mol K)
Rotational constants (GHz): 2.316, 0.243, 0.225